**Conformers (computed, gas phase, atoms numbered as in the SMILES, hydrogens last, ±0.4 kJ/mol)**

**C[C@@]12C[C@@H](CN)C[C@@H]1C[C@H](OC(=O)c1ncns1)O2**

{"conformer": "1", "shape": "C3-C4-C5-N6 -177°; C4-C5-N6-H28 49°; C9-C10-O11-C12 81°; C10-O11-C12-O13 3°; O11-C12-C14-N15 7°", "energy_above_the_lowest_kj_per_mol": 0.0}
{"conformer": "2", "shape": "C3-C4-C5-N6 -64°; C4-C5-N6-H28 -62°; C9-C10-O11-C12 83°; C10-O11-C12-O13 1°; O11-C12-C14-N15 6°", "energy_above_the_lowest_kj_per_mol": 1.6}
{"conformer": "3", "shape": "C3-C4-C5-N6 -179°; C4-C5-N6-H28 59°; C9-C10-O11-C12 81°; C10-O11-C12-O13 -1°; O11-C12-C14-N15 178°", "energy_above_the_lowest_kj_per_mol": 5.1}
{"conformer": "4", "shape": "C3-C4-C5-N6 -180°; C4-C5-N6-H28 176°; C9-C10-O11-C12 81°; C10-O11-C12-O13 -1°; O11-C12-C14-N15 -1°", "energy_above_the_lowest_kj_per_mol": 5.4}
{"conformer": "5", "shape": "C3-C4-C5-N6 -178°; C4-C5-N6-H28 -177°; C9-C10-O11-C12 85°; C10-O11-C12-O13 1°; O11-C12-C14-N15 6°", "energy_above_the_lowest_kj_per_mol": 5.5}

**C[C@@]12C[C@H](CN)C[C@@H]1C[C@@H](OC(=O)c1ncns1)O2**

{"conformer": "1", "shape": "C3-C4-C5-N6 -179°; C4-C5-N6-H28 176°; C9-C10-O11-C12 -166°; C10-O11-C12-O13 9°; O11-C12-C14-N15 5°", "energy_above_the_lowest_kj_per_mol": 0.0}
{"conformer": "2", "shape": "C3-C4-C5-N6 -57°; C4-C5-N6-H28 -164°; C9-C10-O11-C12 -86°; C10-O11-C12-O13 -1°; O11-C12-C14-N15 -6°", "energy_above_the_lowest_kj_per_mol": 1.3}
{"conformer": "3", "shape": "C3-C4-C5-N6 178°; C4-C5-N6-H28 -60°; C9-C10-O11-C12 -84°; C10-O11-C12-O13 -1°; O11-C12-C14-N15 -5°", "energy_above_the_lowest_kj_per_mol": 1.7}
{"conformer": "4", "shape": "C3-C4-C5-N6 66°; C4-C5-N6-H28 -69°; C9-C10-O11-C12 -84°; C10-O11-C12-O13 1°; O11-C12-C14-N15 -178°", "energy_above_the_lowest_kj_per_mol": 3.1}
{"conformer": "5", "shape": "C3-C4-C5-N6 65°; C4-C5-N6-H28 59°; C9-C10-O11-C12 -83°; C10-O11-C12-O13 1°; O11-C12-C14-N15 -178°", "energy_above_the_lowest_kj_per_mol": 4.5}

**C[C@@]12C[C@@H](CO)C[C@@H]3SCC[C@@H]3[C@@H]1OC[C@@H]2C=O**

{"conformer": "1", "shape": "C3-C4-C5-O6 -57°; C4-C5-O6-H27 -53°; C15-C16-C17-O18 -10°", "energy_above_the_lowest_kj_per_mol": 0.0}
{"conformer": "2", "shape": "C3-C4-C5-O6 -62°; C4-C5-O6-H27 178°; C15-C16-C17-O18 137°", "energy_above_the_lowest_kj_per_mol": 5.0}
{"conformer": "3", "shape": "C3-C4-C5-O6 -57°; C4-C5-O6-H27 -171°; C15-C16-C17-O18 5°", "energy_above_the_lowest_kj_per_mol": 8.0}
{"conformer": "4", "shape": "C3-C4-C5-O6 -64°; C4-C5-O6-H27 87°; C15-C16-C17-O18 143°", "energy_above_the_lowest_kj_per_mol": 8.6}
{"conformer": "5", "shape": "C3-C4-C5-O6 64°; C4-C5-O6-H27 -75°; C15-C16-C17-O18 -6°", "energy_above_the_lowest_kj_per_mol": 10.2}

**C[C@@]12C[C@@H](CO)C[C@@H]3SCC[C@H]3[C@H]1OC[C@H]2C=O**

{"conformer": "1", "shape": "C3-C4-C5-O6 -66°; C4-C5-O6-H27 180°; C15-C16-C17-O18 0°", "energy_above_the_lowest_kj_per_mol": 0.0}
{"conformer": "2", "shape": "C3-C4-C5-O6 -63°; C4-C5-O6-H27 -74°; C15-C16-C17-O18 0°", "energy_above_the_lowest_kj_per_mol": 1.9}
{"conformer": "3", "shape": "C3-C4-C5-O6 59°; C4-C5-O6-H27 178°; C15-C16-C17-O18 -142°", "energy_above_the_lowest_kj_per_mol": 3.6}
{"conformer": "4", "shape": "C3-C4-C5-O6 58°; C4-C5-O6-H27 174°; C15-C16-C17-O18 -2°", "energy_above_the_lowest_kj_per_mol": 3.9}
{"conformer": "5", "shape": "C3-C4-C5-O6 -177°; C4-C5-O6-H27 -68°; C15-C16-C17-O18 -1°", "energy_above_the_lowest_kj_per_mol": 4.6}

**C[C@@]12C[C@@H](CO)C[C@H]3SCC[C@H]3[C@@H]1OC[C@H]2C=O**

{"conformer": "1", "shape": "C3-C4-C5-O6 -58°; C4-C5-O6-H27 -179°; C15-C16-C17-O18 -138°", "energy_above_the_lowest_kj_per_mol": 0.0}
{"conformer": "2", "shape": "C3-C4-C5-O6 -62°; C4-C5-O6-H27 -75°; C15-C16-C17-O18 6°", "energy_above_the_lowest_kj_per_mol": 0.4}
{"conformer": "3", "shape": "C3-C4-C5-O6 -52°; C4-C5-O6-H27 -175°; C15-C16-C17-O18 0°", "energy_above_the_lowest_kj_per_mol": 1.5}
{"conformer": "4", "shape": "C3-C4-C5-O6 -171°; C4-C5-O6-H27 65°; C15-C16-C17-O18 1°", "energy_above_the_lowest_kj_per_mol": 5.5}
{"conformer": "5", "shape": "C3-C4-C5-O6 -176°; C4-C5-O6-H27 -175°; C15-C16-C17-O18 17°", "energy_above_the_lowest_kj_per_mol": 11.2}

**CC(C)(C)[C@@]1(F)S[C@@H](O)[C@@H]2CC[C@@H](CO)C[C@@]2(C)[C@H]1[N+](=O)[O-]**

{"conformer": "1", "shape": "C1-C2-C5-F6 -56°; S7-C8-O9-H33 64°; C12-C13-C14-O15 -174°; C13-C14-O15-H42 -176°; C17-C19-N20-O21 65°; C2 on C5 equatorial; F6 on C5 axial; O9 on C8 equatorial; C11 on C10 equatorial; C16 on C17 equatorial; C18 on C17 axial; N20 on C19 axial; C8 on C10 equatorial; C14 on C13 equatorial; C18 on C17 axial; C19 on C17 equatorial", "energy_above_the_lowest_kj_per_mol": 0.0}
{"conformer": "2", "shape": "C1-C2-C5-F6 61°; S7-C8-O9-H33 63°; C12-C13-C14-O15 -175°; C13-C14-O15-H42 -76°; C17-C19-N20-O21 66°; C2 on C5 equatorial; F6 on C5 axial; O9 on C8 equatorial; C11 on C10 equatorial; C16 on C17 equatorial; C18 on C17 axial; N20 on C19 axial; C8 on C10 equatorial; C14 on C13 equatorial; C18 on C17 axial; C19 on C17 equatorial", "energy_above_the_lowest_kj_per_mol": 1.3}
{"conformer": "3", "shape": "C1-C2-C5-F6 -176°; S7-C8-O9-H33 64°; C12-C13-C14-O15 -60°; C13-C14-O15-H42 -70°; C17-C19-N20-O21 -113°; C2 on C5 equatorial; F6 on C5 axial; O9 on C8 equatorial; C11 on C10 equatorial; C16 on C17 equatorial; C18 on C17 axial; N20 on C19 axial; C8 on C10 equatorial; C14 on C13 equatorial; C18 on C17 axial; C19 on C17 equatorial", "energy_above_the_lowest_kj_per_mol": 2.4}
{"conformer": "4", "shape": "C1-C2-C5-F6 -175°; S7-C8-O9-H33 -67°; C12-C13-C14-O15 -63°; C13-C14-O15-H42 177°; C17-C19-N20-O21 65°; C2 on C5 equatorial; F6 on C5 axial; O9 on C8 equatorial; C11 on C10 equatorial; C16 on C17 equatorial; C18 on C17 axial; N20 on C19 axial; C8 on C10 equatorial; C14 on C13 equatorial; C18 on C17 axial; C19 on C17 equatorial", "energy_above_the_lowest_kj_per_mol": 3.3}